Relaxed molecules: computed positions (Å); atoms in the order of the SMILES, hydrogens last

C=C(C)C[C@H](Br)c1ccco1:

{"atoms": ["C", "C", "C", "C", "C", "Br", "C", "C", "C", "C", "O", "H", "H", "H", "H", "H", "H", "H", "H", "H", "H", "H"],
 "positions": [[0.601, -1.993, 2.033], [0.022, -0.899, 1.534], [-1.393, -0.906, 1.033], [0.79, 0.4, 1.464], [1.424, 0.615, 0.091], [2.569, 2.224, 0.181], [0.466, 0.755, -1.017], [0.356, 0.125, -2.216], [-0.82, 0.652, -2.838], [-1.325, 1.561, -1.97], [-0.555, 1.638, -0.853], [1.617, -1.971, 2.406], [0.07, -2.934, 2.089], [-1.44, -0.705, -0.037], [-1.865, -1.867, 1.223], [-1.976, -0.127, 1.528], [0.138, 1.247, 1.682], [1.589, 0.396, 2.204], [2.114, -0.19, -0.141], [1.027, -0.624, -2.599], [-1.228, 0.392, -3.799], [-2.18, 2.211, -1.996]]}

N#Cc1ccc(CCOC=O)cc1:

{"atoms": ["N", "C", "C", "C", "C", "C", "C", "C", "O", "C", "O", "C", "C", "H", "H", "H", "H", "H", "H", "H", "H", "H"],
 "positions": [[3.964, 2.531, 2.919], [3.176, 1.91, 2.341], [2.199, 1.141, 1.625], [2.125, 1.23, 0.234], [1.181, 0.481, -0.451], [0.306, -0.365, 0.232], [-0.744, -1.134, -0.521], [-1.976, -0.265, -0.728], [-2.999, -0.981, -1.441], [-2.843, -1.023, -2.768], [-1.941, -0.528, -3.385], [0.391, -0.444, 1.622], [1.329, 0.3, 2.321], [2.804, 1.881, -0.298], [1.123, 0.546, -1.53], [-1.028, -2.03, 0.032], [-0.361, -1.438, -1.493], [-2.43, 0.001, 0.223], [-1.72, 0.638, -1.277], [-3.671, -1.582, -3.214], [-0.279, -1.1, 2.161], [1.397, 0.233, 3.397]]}

C=CC=S:

{"atoms": ["C", "C", "C", "S", "H", "H", "H", "H"],
 "positions": [[0.58, -1.1, 0.27], [0.209, 0.18, 0.418], [-0.658, 0.832, -0.54], [-1.158, 2.373, -0.44], [1.225, -1.589, 0.985], [0.239, -1.681, -0.577], [0.544, 0.772, 1.26], [-0.979, 0.212, -1.376]]}

CS(=O)(=O)[C@H](C[C@@H]1CO1)C(=O)O:

{"atoms": ["C", "S", "O", "O", "C", "C", "C", "C", "O", "C", "O", "O", "H", "H", "H", "H", "H", "H", "H", "H", "H", "H"],
 "positions": [[1.608, 0.471, -1.356], [0.065, 1.31, -1.282], [0.196, 2.499, -0.501], [-0.436, 1.408, -2.637], [-1.098, 0.219, -0.447], [-0.906, 0.1, 1.064], [0.26, -0.724, 1.529], [0.846, -0.475, 2.843], [1.517, -0.04, 1.658], [-1.288, -1.132, -1.146], [-1.414, -2.147, -0.517], [-1.354, -1.119, -2.476], [1.465, -0.488, -1.848], [2.242, 1.112, -1.965], [2.008, 0.363, -0.353], [-2.016, 0.789, -0.633], [-1.816, -0.355, 1.457], [-0.821, 1.104, 1.479], [0.343, -1.722, 1.116], [1.334, -1.282, 3.371], [0.445, 0.325, 3.453], [-1.181, -0.218, -2.811]]}